Proton affinities (calculated, isolated molecules, 298.15 K, ±0.4 kcal/mol):

Fc1ccno1:

| ion formed | atom | proton affinity (kcal/mol) |
| --- | --- | --- |
| Fc1cc[nH+]o1 | N | 196.2 |

CC(C=O)CCN:

| ion formed | atom | proton affinity (kcal/mol) |
| --- | --- | --- |
| CC(C=O)CC[NH3+] | N | 229.3 |